**Heats of reaction, computed (gas phase, 298.15 K, ±0.4 to 0.7 kcal/mol)**

reaction: type | ΔH (kcal/mol)
SCC1CO1 + ClCl (chlorine) = SCC1OC1Cl + Cl (hydrogen chloride): chlorination of a saturated carbon | -30.8
SCCCl + C (methane) = CCCl (chloroethane) + CS (methanethiol): exchange of groups with methane | 3.2
SCCl + O (water) = OCS + Cl (hydrogen chloride): exchange of chlorine for hydroxyl | 2.5
SCOc1ccccc1 + O[N+](=O)[O-] (nitric acid) = O=[N+]([O-])c1cccc(OCS)c1 + O (water): nitration of the aromatic ring with nitric acid | -30.7